## Bond lengths and angles, computed (isolated molecules, atoms numbered as in the SMILES, hydrogens last)

### C#Cc1ccc2ccc(C(C)(C)C)nc2c1

| bond | length (Å) |
| --- | --- |
| C1#C2 | 1.207 |
| C2-C3 | 1.431 |
| C3:C4 | 1.420 |
| C4:C5 | 1.369 |
| C5:C6 | 1.414 |
| C6:C7 | 1.414 |
| C7:C8 | 1.364 |
| C8:C9 | 1.426 |
| C9-C10 | 1.521 |
| C10-C11 | 1.524 |
| C10-C12 | 1.533 |
| C10-C13 | 1.533 |
| C9:N14 | 1.313 |
| N14:C15 | 1.366 |
| C15:C16 | 1.412 |
| C16:C3 | 1.379 |
| C15:C6 | 1.413 |

| angle | value (degrees) |
| --- | --- |
| C1-C2-C3 | 179.2 |
| C2-C3-C4 | 119.4 |
| C2-C3-C16 | 120.6 |
| C4-C3-C16 | 120.0 |
| C3-C4-C5 | 120.3 |
| C4-C5-C6 | 120.5 |
| C5-C6-C7 | 123.3 |
| C5-C6-C15 | 119.5 |
| C7-C6-C15 | 117.2 |
| C6-C7-C8 | 119.3 |
| C7-C8-C9 | 119.8 |
| C8-C9-C10 | 119.4 |
| C8-C9-N14 | 122.2 |
| C10-C9-N14 | 118.5 |

### CN(C)[C@@H]1SCOC[C@@H]1[C@@H](CO)[C@H](O)CN1CN[C@@H]2CCS[C@H]21

| bond | length (Å) |
| --- | --- |
| C1-N2 | 1.454 |
| N2-C3 | 1.454 |
| N2-C4 | 1.443 |
| C4-S5 | 1.859 |
| S5-C6 | 1.817 |
| C6-O7 | 1.395 |
| O7-C8 | 1.423 |
| C8-C9 | 1.532 |
| C9-C10 | 1.545 |
| C10-C11 | 1.532 |
| C11-O12 | 1.416 |
| C10-C13 | 1.537 |
| C13-O14 | 1.425 |
| C13-C15 | 1.523 |
| C15-N16 | 1.455 |
| N16-C17 | 1.484 |
| C17-N18 | 1.479 |
| N18-C19 | 1.459 |
| C19-C20 | 1.511 |
| C20-C21 | 1.542 |
| C21-S22 | 1.857 |
| S22-C23 | 1.807 |
| C9-C4 | 1.542 |
| C23-N16 | 1.450 |
| C23-C19 | 1.507 |

| angle | value (degrees) |
| --- | --- |
| C1-N2-C3 | 109.9 |
| C1-N2-C4 | 115.7 |
| C3-N2-C4 | 111.3 |
| N2-C4-S5 | 116.0 |
| N2-C4-C9 | 117.4 |
| S5-C4-C9 | 109.5 |
| C4-S5-C6 | 100.3 |
| S5-C6-O7 | 113.5 |
| C6-O7-C8 | 111.0 |
| O7-C8-C9 | 111.0 |
| C8-C9-C10 | 114.6 |
| C8-C9-C4 | 116.5 |
| C10-C9-C4 | 112.7 |
| C9-C10-C11 | 117.1 |

### CN(C)[C@@H]1SCOC[C@@H]1[C@@H](CO)[C@H](O)CN1CN[C@H]2CCS[C@H]21

| bond | length (Å) |
| --- | --- |
| C1-N2 | 1.455 |
| N2-C3 | 1.455 |
| N2-C4 | 1.445 |
| C4-S5 | 1.860 |
| S5-C6 | 1.820 |
| C6-O7 | 1.398 |
| O7-C8 | 1.418 |
| C8-C9 | 1.541 |
| C9-C10 | 1.541 |
| C10-C11 | 1.529 |
| C11-O12 | 1.423 |
| C10-C13 | 1.539 |
| C13-O14 | 1.422 |
| C13-C15 | 1.534 |
| C15-N16 | 1.464 |
| N16-C17 | 1.458 |
| C17-N18 | 1.459 |
| N18-C19 | 1.476 |
| C19-C20 | 1.520 |
| C20-C21 | 1.522 |
| C21-S22 | 1.814 |
| S22-C23 | 1.852 |
| C9-C4 | 1.535 |
| C23-N16 | 1.451 |
| C23-C19 | 1.537 |

| angle | value (degrees) |
| --- | --- |
| C1-N2-C3 | 109.9 |
| C1-N2-C4 | 110.8 |
| C3-N2-C4 | 116.4 |
| N2-C4-S5 | 115.1 |
| N2-C4-C9 | 115.5 |
| S5-C4-C9 | 110.4 |
| C4-S5-C6 | 98.7 |
| S5-C6-O7 | 111.8 |
| C6-O7-C8 | 111.4 |
| O7-C8-C9 | 114.6 |
| C8-C9-C10 | 109.8 |
| C8-C9-C4 | 115.5 |
| C10-C9-C4 | 111.5 |
| C9-C10-C11 | 111.6 |

### CN(C)[C@@H]1SCOC[C@@H]1[C@H](CO)[C@H](O)CN1CN[C@@H]2CCS[C@@H]21

| bond | length (Å) |
| --- | --- |
| C1-N2 | 1.465 |
| N2-C3 | 1.463 |
| N2-C4 | 1.464 |
| C4-S5 | 1.833 |
| S5-C6 | 1.811 |
| C6-O7 | 1.397 |
| O7-C8 | 1.417 |
| C8-C9 | 1.529 |
| C9-C10 | 1.555 |
| C10-C11 | 1.532 |
| C11-O12 | 1.416 |
| C10-C13 | 1.529 |
| C13-O14 | 1.423 |
| C13-C15 | 1.523 |
| C15-N16 | 1.457 |
| N16-C17 | 1.466 |
| C17-N18 | 1.446 |
| N18-C19 | 1.471 |
| C19-C20 | 1.525 |
| C20-C21 | 1.525 |
| C21-S22 | 1.810 |
| S22-C23 | 1.812 |
| C9-C4 | 1.540 |
| C23-N16 | 1.459 |
| C23-C19 | 1.560 |

| angle | value (degrees) |
| --- | --- |
| C1-N2-C3 | 107.8 |
| C1-N2-C4 | 109.9 |
| C3-N2-C4 | 112.3 |
| N2-C4-S5 | 108.9 |
| N2-C4-C9 | 113.1 |
| S5-C4-C9 | 112.3 |
| C4-S5-C6 | 96.2 |
| S5-C6-O7 | 113.6 |
| C6-O7-C8 | 110.3 |
| O7-C8-C9 | 114.1 |
| C8-C9-C10 | 111.4 |
| C8-C9-C4 | 109.2 |
| C10-C9-C4 | 119.7 |
| C9-C10-C11 | 117.9 |

### C[S@@](=O)/C=C(\O)CC(F)(F)F

| bond | length (Å) |
| --- | --- |
| C1-S2 | 1.796 |
| S2=O3 | 1.502 |
| S2-C4 | 1.759 |
| C4=C5 | 1.346 |
| C5-O6 | 1.334 |
| C5-C7 | 1.499 |
| C7-C8 | 1.511 |
| C8-F9 | 1.339 |
| C8-F10 | 1.331 |
| C8-F11 | 1.339 |

| angle | value (degrees) |
| --- | --- |
| C1-S2-O3 | 105.7 |
| C1-S2-C4 | 98.0 |
| O3-S2-C4 | 106.5 |
| S2-C4-C5 | 122.2 |
| C4-C5-O6 | 125.5 |
| C4-C5-C7 | 121.6 |
| O6-C5-C7 | 112.9 |
| C5-C7-C8 | 112.8 |
| C7-C8-F9 | 110.2 |
| C7-C8-F10 | 112.8 |
| C7-C8-F11 | 111.5 |
| F9-C8-F10 | 107.5 |
| F9-C8-F11 | 107.1 |
| F10-C8-F11 | 107.4 |

### O=C1[C@H]([SiH3])CC[C@@H]1c1ccco1

| bond | length (Å) |
| --- | --- |
| O1=C2 | 1.205 |
| C2-C3 | 1.512 |
| C3-Si4 | 1.889 |
| C3-C5 | 1.538 |
| C5-C6 | 1.534 |
| C6-C7 | 1.531 |
| C7-C8 | 1.478 |
| C8:C9 | 1.356 |
| C9:C10 | 1.433 |
| C10:C11 | 1.353 |
| C11:O12 | 1.361 |
| C7-C2 | 1.541 |
| O12:C8 | 1.364 |

| angle | value (degrees) |
| --- | --- |
| O1-C2-C3 | 126.3 |
| O1-C2-C7 | 124.8 |
| C3-C2-C7 | 108.9 |
| C2-C3-Si4 | 109.7 |
| C2-C3-C5 | 104.7 |
| Si4-C3-C5 | 112.8 |
| C3-C5-C6 | 103.9 |
| C5-C6-C7 | 104.2 |
| C6-C7-C8 | 116.4 |
| C6-C7-C2 | 103.9 |
| C8-C7-C2 | 112.9 |
| C7-C8-C9 | 133.8 |
| C7-C8-O12 | 116.0 |
| C9-C8-O12 | 110.1 |